Computed enthalpies of homolysis (isolated molecules, 298.15 K, some bonds left out, ±2 kJ/mol)

O=C(CCCO)C(=O)Cc1ccccc1:

bond,radicals formed,enthalpy of homolysis (kJ/mol)
C-H,O=C(CCCO)C(=O)Cc1[c]cccc1 + [H],473.0
C-H,O=C(CCCO)C(=O)Cc1cc[c]cc1 + [H],472.5
C-H,O=C(CCCO)C(=O)Cc1c[c]ccc1 + [H],471.0
O-H,[O]CCCC(=O)C(=O)Cc1ccccc1 + [H],447.2
C-H,O=C(C[CH]CO)C(=O)Cc1ccccc1 + [H],417.2
C-C,[CH2]C(=O)C(=O)CCCO + [c]1ccccc1,406.5
C-O,[CH2]CCC(=O)C(=O)Cc1ccccc1 + [OH],400.9
C-H,O=C(CC[CH]O)C(=O)Cc1ccccc1 + [H],396.4
C-H,O=C([CH]CCO)C(=O)Cc1ccccc1 + [H],381.7
C-C,[CH2]CC(=O)C(=O)Cc1ccccc1 + [CH2]O,370.4
C-C,O=[C]C(=O)Cc1ccccc1 + [CH2]CCO,360.2
C-C,[CH2]C(=O)C(=O)Cc1ccccc1 + [CH2]CO,355.3
C-H,O=C([CH]c1ccccc1)C(=O)CCCO + [H],348.2
C-C,O=[C]CCCO + O=[C]Cc1ccccc1,316.9
C-C,O=[C]C(=O)CCCO + [CH2]c1ccccc1,304.8

CS(=O)(=O)C1CCC(C#N)CC1:

bond,radicals formed,enthalpy of homolysis (kJ/mol)
C-C,CS(=O)(=O)C1CC[CH]CC1 + [C]#N,502.8
C-H,[CH2]S(=O)(=O)C1CCC(C#N)CC1 + [H],436.9
C-H,CS(=O)(=O)C1C[CH]C(C#N)CC1 + [H],422.3
C-H,CS(=O)(=O)C1[CH]CC(C#N)CC1 + [H],413.6
C-H,CS(=O)(=O)[C]1CCC(C#N)CC1 + [H],407.1
C-H,CS(=O)(=O)C1CC[C](C#N)CC1 + [H],383.7
C-S,[CH3] + N#CC1CCC([S](=O)=O)CC1,300.5
C-S,C[S](=O)=O + N#CC1CC[CH]CC1,300.2

FCCOC(F)(F)F:

bond,radicals formed,enthalpy of homolysis (kJ/mol)
C-F,FCCO[C](F)F + [F],536.1
C-F,[F] + [CH2]COC(F)(F)F,468.5
C-O,[O]CCF + F[C](F)F,438.6
C-H,F[CH]COC(F)(F)F + [H],419.3
C-H,FC[CH]OC(F)(F)F + [H],413.1
C-O,[CH2]CF + [O]C(F)(F)F,410.2
C-C,[CH2]F + [CH2]OC(F)(F)F,382.6

CC(C)CC=CCOO:

bond,radicals formed,enthalpy of homolysis (kJ/mol)
C-H,CC(C)CC=[C]COO + [H],459.4
C-H,CC(C)C[C]=CCOO + [H],452.9
C-C,[CH2]C(C)C + [CH]=CCOO,428.0
C-H,[CH2]C(C)CC=CCOO + [H],426.6
C-H,C[C](C)CC=CCOO + [H],407.5
C-C,[CH3] + C[CH]CC=CCOO,372.5
C-H,CC(C)[CH]C=CCOO + [H],359.9
O-H,CC(C)CC=CCO[O] + [H],358.5
C-C,C[CH]C + [CH2]C=CCOO,308.8
C-O,[CH2]C=CCC(C)C + [O]O,232.6
O-O,CC(C)CC=CC[O] + [OH],188.0

C=CCCC(F)C(C)C:

bond,radicals formed,enthalpy of homolysis (kJ/mol)
C-F,C=CCC[CH]C(C)C + [F],482.0
C-H,[CH]=CCCC(F)C(C)C + [H],465.3
C-H,C=[C]CCC(F)C(C)C + [H],449.2
C-H,[CH2]C(C)C(F)CCC=C + [H],425.8
C-C,[CH]=C + [CH2]CC(F)C(C)C,420.0
C-H,C=CC[CH]C(F)C(C)C + [H],417.2
C-H,C=CCC[C](F)C(C)C + [H],411.1
C-H,C=CCCC(F)[C](C)C + [H],405.6
C-C,[CH2]CC=C + CC(C)[CH]F,382.1
C-C,C=CCC[CH]F + C[CH]C,375.2
C-C,C=CCCC(F)[CH]C + [CH3],370.7
C-H,C=C[CH]CC(F)C(C)C + [H],359.1
C-C,[CH2]C=C + [CH2]C(F)C(C)C,316.3

C=Cc1csc(OC(C)=O)n1:

bond,radicals formed,enthalpy of homolysis (kJ/mol)
C-C,[CH]=C + CC(=O)Oc1n[c]cs1,503.2
C-H,C=Cc1[c]sc(OC(C)=O)n1 + [H],495.4
C-H,[CH]=Cc1csc(OC(C)=O)n1 + [H],471.2
C-H,C=[C]c1csc(OC(C)=O)n1 + [H],446.0
C-H,[CH2]C(=O)Oc1nc(C=C)cs1 + [H],413.0
C-O,C=Cc1cs[c]n1 + CC([O])=O,406.7
C-C,C=Cc1csc(O[C]=O)n1 + [CH3],393.6
C-O,C=Cc1csc([O])n1 + C[C]=O,265.9

CS(=O)(=O)c1ncc(O)cn1:

bond,radicals formed,enthalpy of homolysis (kJ/mol)
C-O,CS(=O)(=O)c1nc[c]cn1 + [OH],469.7
C-H,CS(=O)(=O)c1n[c]c(O)cn1 + [H],446.1
C-H,[CH2]S(=O)(=O)c1ncc(O)cn1 + [H],439.4
O-H,CS(=O)(=O)c1ncc([O])cn1 + [H],382.1
C-S,C[S](=O)=O + Oc1cn[c]nc1,313.8
C-S,[CH3] + O=[S](=O)c1ncc(O)cn1,310.2

NC1CC(C(=O)Nc2ncccn2)Cc2cc3ccccc3cc21:

bond,radicals formed,enthalpy of homolysis (kJ/mol)
C-H,NC1CC(C(=O)Nc2nc[c]cn2)Cc2cc3ccccc3cc21 + [H],485.5
C-H,NC1CC(C(=O)Nc2ncccn2)Cc2cc3ccc[c]c3cc21 + [H],472.9
C-N,[NH]C(=O)C1Cc2cc3ccccc3cc2C(N)C1 + [c]1ncccn1,472.8
C-H,NC1CC(C(=O)Nc2ncccn2)Cc2cc3[c]cccc3cc21 + [H],472.6
C-H,NC1CC(C(=O)Nc2ncccn2)Cc2[c]c3ccccc3cc21 + [H],472.2
C-H,NC1CC(C(=O)Nc2ncccn2)Cc2cc3cc[c]cc3cc21 + [H],471.2
C-H,NC1CC(C(=O)Nc2ncccn2)Cc2cc3c[c]ccc3cc21 + [H],471.0
C-H,NC1CC(C(=O)Nc2ncccn2)Cc2cc3ccccc3[c]c21 + [H],470.9
N-H,NC1CC(C(=O)[N]c2ncccn2)Cc2cc3ccccc3cc21 + [H],447.5
C-H,NC1CC(C(=O)Nc2n[c]ccn2)Cc2cc3ccccc3cc21 + [H],447.3
N-H,[NH]C1CC(C(=O)Nc2ncccn2)Cc2cc3ccccc3cc21 + [H],420.0
C-H,NC1[CH]C(C(=O)Nc2ncccn2)Cc2cc3ccccc3cc21 + [H],419.7
C-H,NC1C[C](C(=O)Nc2ncccn2)Cc2cc3ccccc3cc21 + [H],386.9
C-N,NC1CC([C]=O)Cc2cc3ccccc3cc21 + [NH]c1ncccn1,386.9
C-H,NC1CC(C(=O)Nc2ncccn2)[CH]c2cc3ccccc3cc21 + [H],363.4
C-C,NC1C[CH]Cc2cc3ccccc3cc21 + O=[C]Nc1ncccn1,361.6
C-H,N[C]1CC(C(=O)Nc2ncccn2)Cc2cc3ccccc3cc21 + [H],321.1
C-N,[NH2] + O=C(Nc1ncccn1)C1C[CH]c2cc3ccccc3cc2C1,300.0